## Tautomeric equilibria, calculated (isolated molecules, 298.15 K, ±0.9 kcal/mol)

| tautomer A | tautomer B | ΔH (A to B) (kcal/mol) | ΔG (A to B) (kcal/mol) |
| --- | --- | --- | --- |
| C[Si](C)(CBr)C(=C1C=NN=N1)C(NN)=C1NN=CN1C(F)F | C[Si](C)(CBr)C(=C(NN)c1nncn1C(F)F)c1cn[nH]n1 | -37.2 | -37.5 |
| C[Si](C)(CBr)C(C1=CNNN1)=C(N=N)c1nncn1C(F)F | C[Si](C)(CBr)C(=C(NN)c1nncn1C(F)F)c1cn[nH]n1 | -52.4 | -51.5 |
| C[Si](C)(CBr)C(=C(NN)c1nncn1C(F)F)c1cnn[nH]1 | C[Si](C)(CBr)C(=C(NN)c1nncn1C(F)F)c1cn[nH]n1 | -2.8 | -2.3 |
| C[Si](C)(CBr)C(C(=NN)c1nncn1C(F)F)=C1C=NNN1 | C[Si](C)(CBr)C(=C(NN)c1nncn1C(F)F)c1cn[nH]n1 | -14.4 | -15.1 |
| C[Si](C)(C=C(O)Nc1ccccc1)c1ccc(OC#N)cc1 | C[Si](C)(CC(=O)Nc1ccccc1)c1ccc(OC#N)cc1 | -22.8 | -22.1 |
| C[Si](C)(CC(O)=Nc1ccccc1)c1ccc(OC#N)cc1 | C[Si](C)(CC(=O)Nc1ccccc1)c1ccc(OC#N)cc1 | -11.2 | -11.2 |
| C[Si](C)(CC(Br)CO)CP(CC(F)(F)F)c1cn[nH]c(=N)c1 | C[Si](C)(CC(Br)CO)CP(CC(F)(F)F)c1cnnc(N)c1 | -9.0 | -9.1 |
| C[Si](C)(C=C(N)O)NCc1nnn[nH]1 | C[Si](C)(CC(N)=O)NCc1nn[nH]n1 | -15.8 | -16.5 |
| C[Si](C)(CC(=N)O)NCc1nnn[nH]1 | C[Si](C)(CC(N)=O)NCc1nn[nH]n1 | -12.5 | -13.4 |
| C[Si](C)(CC(N)=O)NCc1nnn[nH]1 | C[Si](C)(CC(N)=O)NCc1nn[nH]n1 | 5.4 | 4.7 |
| C[Si](C)(C=C(N)O)NCc1nn[nH]n1 | C[Si](C)(CC(N)=O)NCc1nn[nH]n1 | -17.6 | -18.2 |